Conformers of N[C@H](CBr)c1ccc(F)cc1, calculated (gas phase, atoms numbered as in the SMILES, hydrogens last, machine-learned potential, ±0.004 eV)

conformer	shape	relative energy (eV)
1	H12-N1-C2-C3 -178°; N1-C2-C3-Br4 65°; N1-C2-C5-C6 36°	0.000
2	H12-N1-C2-C3 -70°; N1-C2-C3-Br4 173°; N1-C2-C5-C6 -135°	0.070
3	H12-N1-C2-C3 177°; N1-C2-C3-Br4 -64°; N1-C2-C5-C6 27°	0.077
4	H12-N1-C2-C3 66°; N1-C2-C3-Br4 60°; N1-C2-C5-C6 -121°	0.105
5	H12-N1-C2-C3 52°; N1-C2-C3-Br4 -62°; N1-C2-C5-C6 8°	0.109